Vibrations (computed, isolated molecules, harmonic)

COC(=O)/C=C\[C@H](O)C=O, C6H8O4:

Vibrational wavenumbers, cm⁻¹: 41, 78, 120, 132, 155, 170, 220, 302, 326, 369, 374, 433, 475, 597, 682, 725, 787, 838, 839, 922, 996, 1025, 1042, 1077, 1153, 1186, 1218, 1223, 1254, 1273, 1321, 1376, 1420, 1435, 1482, 1497, 1508, 1686, 1761, 1769, 3037, 3045, 3068, 3151, 3180, 3186, 3213, 3709
Zero-point energy: 364.1 kJ/mol
Entropy at 298.15 K (vibrations below 60 cm^-1 counted as 60): 422.8 J/(mol K)
Rotational constants (GHz): 3.205, 0.649, 0.590

N#Cc1cccc2ccc(Cl)cc12, C11H6ClN:

Vibrational wavenumbers, cm⁻¹: 80, 112, 129, 188, 228, 270, 348, 383, 399, 453, 468, 510, 515, 577, 591, 649, 659, 708, 762, 795, 847, 864, 876, 904, 938, 980, 996, 1046, 1084, 1117, 1163, 1188, 1225, 1253, 1289, 1347, 1397, 1412, 1474, 1480, 1537, 1624, 1630, 1665, 2277, 3184, 3188, 3203, 3203, 3216, 3217
Zero-point energy: 356.8 kJ/mol
Entropy at 298.15 K (vibrations below 60 cm^-1 counted as 60): 413.7 J/(mol K)
Rotational constants (GHz): 1.127, 0.550, 0.369

CO[C@H]1CC[C@H](OC[C@@H]2CC[C@H]3CCC[C@@H]3OC2)N1, C15H27NO3:

Vibrational wavenumbers, cm⁻¹: 16, 28, 46, 68, 78, 90, 106, 139, 147, 175, 201, 206, 218, 252, 279, 298, 320, 356, 360, 407, 429, 447, 457, 489, 504, 524, 561, 597, 637, 647, 712, 769, 826, 839, 849, 865, 872, 880, 907, 934, 938, 949, 958, 965, 980, 986, 995, 1010, 1021, 1048, 1061, 1072, 1088, 1103, 1115, 1124, 1130, 1139, 1143, 1148, 1159, 1165, 1186, 1197, 1211, 1218, 1228, 1234, 1238, 1250, 1257, 1275, 1298, 1300, 1315, 1317, 1332, 1333, 1335, 1340, 1344, 1348, 1361, 1373, 1376, 1390, 1398, 1406, 1406, 1409, 1432, 1436, 1459, 1480, 1485, 1489, 1490, 1493, 1496, 1500, 1504, 1513, 1517, 1518, 1526, 2968, 2981, 2986, 2999, 3006, 3008, 3011, 3013, 3014, 3016, 3025, 3045, 3046, 3057, 3059, 3063, 3069, 3074, 3081, 3093, 3093, 3103, 3122, 3131, 3141, 3146, 3593
Zero-point energy: 1093.3 kJ/mol
Entropy at 298.15 K (vibrations below 60 cm^-1 counted as 60): 582.4 J/(mol K)
Rotational constants (GHz): 1.257, 0.122, 0.118

C/C=N/C(=O)CCC(=O)O, C6H9NO3:

Vibrational wavenumbers, cm⁻¹: 25, 56, 66, 102, 155, 178, 196, 239, 293, 352, 454, 506, 532, 599, 632, 644, 685, 813, 838, 903, 948, 976, 1009, 1068, 1100, 1160, 1167, 1185, 1228, 1260, 1324, 1388, 1402, 1424, 1432, 1459, 1468, 1481, 1487, 1725, 1766, 1808, 3043, 3064, 3069, 3076, 3109, 3116, 3127, 3157, 3773
Zero-point energy: 395.2 kJ/mol
Entropy at 298.15 K (vibrations below 60 cm^-1 counted as 60): 434.3 J/(mol K)
Rotational constants (GHz): 2.577, 0.735, 0.654

CSC[C@H](C)OC(=O)CC(N)=O, C7H13NO3S:

Vibrational wavenumbers, cm⁻¹: 24, 38, 68, 92, 95, 129, 148, 182, 206, 230, 250, 282, 325, 385, 390, 433, 460, 473, 514, 578, 612, 707, 722, 764, 784, 821, 879, 910, 936, 969, 979, 992, 996, 1072, 1135, 1138, 1162, 1206, 1229, 1251, 1282, 1358, 1363, 1386, 1391, 1401, 1420, 1448, 1453, 1476, 1496, 1500, 1506, 1621, 1763, 1776, 3042, 3046, 3049, 3056, 3098, 3112, 3132, 3137, 3138, 3150, 3156, 3559, 3711
Zero-point energy: 535.9 kJ/mol
Entropy at 298.15 K (vibrations below 60 cm^-1 counted as 60): 496.3 J/(mol K)
Rotational constants (GHz): 1.268, 0.441, 0.381

O=P(O)(O)C/C=C/CC(F)(F)F, C5H8F3O3P:

Vibrational wavenumbers, cm⁻¹: 20, 37, 46, 83, 91, 171, 195, 218, 260, 269, 297, 324, 363, 392, 420, 433, 482, 526, 542, 586, 650, 746, 829, 848, 870, 892, 923, 942, 998, 1029, 1044, 1056, 1094, 1123, 1187, 1198, 1251, 1284, 1304, 1319, 1340, 1350, 1405, 1454, 1477, 1728, 3061, 3069, 3122, 3128, 3160, 3166, 3838, 3840
Zero-point energy: 367.7 kJ/mol
Entropy at 298.15 K (vibrations below 60 cm^-1 counted as 60): 483.0 J/(mol K)
Rotational constants (GHz): 1.860, 0.338, 0.327